**Computed reaction enthalpies from bond strengths (gas phase, 298.15 K, bond dissociation enthalpies in kcal/mol, ±0.5 kcal/mol)**

C=C(CC#N)C1CO1 + ClCl -> N#CCCl + C=C(Cl)C1CO1
Broken: C-C in C=C(CC#N)C1CO1 92.2, Cl-Cl in ClCl 57.8
Formed: C-Cl in N#CCCl 71.1, C-Cl in C=C(Cl)C1CO1 94.1
ΔH = 150.0 - 165.2 = -15.2 kcal/mol